Bond lengths and angles of C[C@H](OC(F)(F)F)[C@H]1CCC[C@H]1CNc1ccccc1 (computed, isolated molecules, atoms numbered as in the SMILES, hydrogens last)

bond: length (Å)
- C1-C2: 1.513
- C2-O3: 1.458
- O3-C4: 1.331
- C4-F5: 1.322
- C4-F6: 1.342
- C4-F7: 1.342
- C2-C8: 1.515
- C8-C9: 1.537
- C9-C10: 1.545
- C10-C11: 1.539
- C11-C12: 1.534
- C12-C13: 1.525
- C13-N14: 1.448
- N14-C15: 1.392
- C15:C16: 1.397
- C16:C17: 1.393
- C17:C18: 1.387
- C18:C19: 1.394
- C19:C20: 1.384
- C12-C8: 1.538
- C20:C15: 1.402
- C1-H21: 1.087
- C1-H22: 1.089
- C1-H23: 1.089
- C2-H24: 1.091
- C8-H25: 1.095
- C9-H26: 1.091
- C9-H27: 1.087
- C10-H28: 1.089
- C10-H29: 1.088
- C11-H30: 1.091
- C11-H31: 1.090
- C12-H32: 1.092
- C13-H33: 1.092
- C13-H34: 1.099
- N14-H35: 1.007
- C16-H36: 1.080
- C17-H37: 1.081
- C18-H38: 1.080
- C19-H39: 1.081
- C20-H40: 1.083

angle: value (degrees)
- C1-C2-O3: 108.4
- C1-C2-C8: 113.7
- O3-C2-C8: 105.7
- C2-O3-C4: 116.0
- O3-C4-F5: 108.7
- O3-C4-F6: 113.1
- O3-C4-F7: 112.8
- F5-C4-F6: 108.2
- F5-C4-F7: 108.0
- F6-C4-F7: 106.0
- C2-C8-C9: 114.1
- C2-C8-C12: 115.7
- C9-C8-C12: 104.3
- C8-C9-C10: 105.4